Computed geometry (isolated molecules, Å, at the energy minimum):

29
C11H15N3
C -0.7720 1.7207 0.8922
H -2.2403 -4.7769 -0.4170
C -1.7084 -4.1126 -1.0826
C -0.6244 -2.0588 -1.5809
H 0.8404 2.5223 3.0128
C -1.4270 -4.5135 -2.3877
H -1.4928 -2.4916 0.3335
N -0.1465 -0.7384 -1.3194
H -1.7397 -5.4889 -2.7370
C -0.3964 -2.5437 -2.8636
H -1.0146 1.1571 1.7973
C 2.0913 2.2402 1.2891
H -1.6844 1.7884 0.2982
N -0.2072 -0.4067 -0.1212
H 3.0063 2.1518 1.8758
H 2.3290 0.3105 0.3295
C 1.0346 3.0236 2.0601
H -0.0929 3.6894 0.3556
C 1.5837 0.8515 0.9142
H 1.4015 4.0233 2.2952
H -1.0274 3.6387 1.8392
H 0.4814 1.4313 -0.8470
H 2.3503 2.7870 0.3780
C -1.3003 -2.8586 -0.6635
H 0.1237 -1.9184 -3.5778
C 0.2877 0.9485 0.1161
N -0.7822 -3.7537 -3.2745
C -0.2648 3.1095 1.2669
H 1.3915 0.2679 1.8188

Structure: c1cncc(/N=N/C2CCCCC2)c1

28
C11H13N3O
O 2.2456 -1.0824 -1.9242
C 0.8282 -2.2025 -3.5841
H 2.2432 -0.5056 -3.9410
H 0.1765 -0.5910 2.7501
C -1.8279 1.3038 4.7227
H 0.7991 -2.4654 -4.6303
N -0.6100 1.1868 0.7829
N 0.1000 0.2381 0.4008
C -0.5034 0.1829 3.0736
C 1.9400 0.1031 -1.2041
H 0.1212 1.2984 -1.3974
C -0.9647 1.1316 2.1646
C -0.3611 -0.7805 -1.7497
C 1.6639 -1.0336 -3.1923
H -1.4221 -0.5355 -1.7381
H -0.3122 -0.3178 -3.9222
C -0.9479 0.2779 4.3807
H -2.1906 2.8609 1.8951
H -2.1896 1.3945 5.7387
C 0.1668 -0.9137 -3.1586
H -0.2304 -1.7138 -1.2026
H 0.7953 -3.0288 -2.8895
C 0.4225 0.3177 -1.0235
H 2.4153 -0.0040 -0.2315
H 2.3765 0.9663 -1.7145
C -1.8365 2.1220 2.6024
N -2.2738 2.2176 3.8597
H -0.6239 -0.4272 5.1321

Structure: c1cncc(/N=N/[C@H]2CO[C@H]3C[C@H]3C2)c1

29
C15H11N3
N 0.0912 -0.0241 0.6363
H -1.1310 -0.3971 4.2077
N 0.1933 0.8550 5.1858
C -0.7941 -1.0228 -2.8282
H -1.9416 -2.7488 -3.4184
C -0.2535 -0.2930 -1.7367
C 1.8704 1.8891 3.8035
C -1.2241 -1.9230 -0.2039
H 1.2558 2.2085 -3.4769
C -1.7484 -2.6383 -1.2935
H 1.6207 2.1311 5.9281
H -1.3753 -2.2669 0.8082
C 0.1498 0.5841 -4.3753
C 0.2714 0.4298 2.8219
C -0.5732 -0.5565 -4.1487
N -0.3579 -0.2914 1.7754
C -0.2758 0.2559 4.0902
H 0.8990 1.4390 -1.1685
C -0.4965 -0.7721 -0.4163
C -1.5406 -2.1982 -2.5778
H -2.3135 -3.5416 -1.1138
H 2.7266 2.5457 3.7492
C 1.2492 1.6553 5.0299
H 1.8210 1.4055 1.6976
C 0.4910 0.8848 -1.9994
H 0.3123 0.9331 -5.3852
C 0.6863 1.3093 -3.2883
C 1.3765 1.2664 2.6715
H -0.9890 -1.1189 -4.9742

Structure: c1cncc(/N=N/c2cccc3ccccc23)c1

20
C8H6N6
H -4.9014 1.0318 1.1486
N 4.4702 -1.2865 -1.1077
C -3.8785 0.7648 0.9178
C -2.3758 -0.8876 0.5032
C -1.3446 0.0322 0.3396
N -0.0767 -0.5181 0.0309
C 4.2924 -0.0869 -0.5697
H 1.3368 -2.1371 -1.2868
N 0.8210 0.3373 -0.1470
N 3.1281 0.4885 -0.2415
H -0.8181 2.1172 0.3635
C 2.1972 -1.5268 -1.0616
C -1.6108 1.3940 0.4819
H -3.1820 2.7982 0.8998
N -3.6315 -0.5392 0.7865
C -2.9102 1.7603 0.7772
H -2.1637 -1.9434 0.3954
C 2.0709 -0.2587 -0.4775
H 5.1919 0.4818 -0.3834
N 3.3849 -2.0218 -1.3695

Structure: c1cncc(/N=N/c2cnncn2)c1

31
C14H14N2O
H -2.2330 -1.1652 2.6930
C -1.5266 -1.0338 1.8735
N 2.9830 -1.5025 -2.5359
H 2.2624 -2.3339 -0.8008
H -1.9034 -0.6409 -1.5303
H 0.8594 3.7799 2.2990
C -1.3766 -0.6147 -0.5786
H 0.6116 2.3343 4.3050
H 3.5039 -0.5769 -4.3008
C -2.2490 -1.1576 0.5375
C -0.6919 1.1299 0.8770
C -0.0800 2.3776 0.9886
C 0.5107 -0.2160 -2.7583
C 0.2468 2.0021 3.3441
N -0.1724 -1.3709 -0.6993
H 0.2407 -1.6537 0.1746
C -0.8501 0.3075 1.9932
O -1.1417 0.7868 -0.3699
H 1.3348 0.6067 -4.5628
H -0.7895 -1.8346 1.9871
H -0.4864 0.1333 4.0921
C -0.3663 0.7654 3.2209
C 1.5018 -0.0443 -3.7168
C 2.0281 -1.6740 -1.6301
H 0.0216 2.9827 0.0991
H -0.4246 0.3169 -2.8381
H -2.5202 -2.1898 0.3233
C 0.7672 -1.0667 -1.6864
C 0.3847 2.8125 2.2183
C 2.7149 -0.6997 -3.5718
H -3.1600 -0.5601 0.5533

Structure: c1cncc(N[C@H]2CCc3ccccc3O2)c1

38
C14H21N3
C -2.3342 0.4239 -1.3314
H 1.7355 -0.7465 -0.6773
H 0.5559 -0.0940 1.5245
C -0.6341 3.3503 0.0921
C 2.7010 -4.4222 0.2521
H -3.9630 1.3736 -0.5508
C -2.4158 1.6246 0.7471
C -0.9320 1.9618 0.6781
H 2.2104 -5.8728 1.7712
C 0.7314 3.2314 -0.6199
N 0.9714 -1.2192 -0.2207
C 1.1701 1.7676 -0.4391
C 0.1206 -0.3248 0.5413
H -2.9477 2.4144 1.2795
C -0.8618 0.7476 -1.5302
H -0.6244 4.1086 0.8739
C 0.6973 -3.0161 1.4199
H -0.8281 -0.8319 0.7245
H -0.5229 1.9076 1.6925
H 2.9071 -2.7836 -1.1236
H -2.5489 0.6949 1.3222
H 3.4958 -5.0118 -0.1815
H -0.1001 -2.4873 1.9236
C 1.9846 -4.9050 1.3440
H -0.7972 1.6497 -2.1419
H 1.8075 1.6733 0.4450
H -0.3707 -0.0600 -2.0750
C 1.3438 -2.4448 0.3172
H 0.6337 3.4739 -1.6773
H 1.7370 1.4010 -1.2978
H -2.8238 0.3262 -2.2998
C -0.1269 0.9836 -0.2018
H -2.4403 -0.5407 -0.8117
C 2.3774 -3.1834 -0.2681
N 1.0014 -4.2170 1.9198
H 1.4717 3.9147 -0.2080
N -2.9639 1.5150 -0.5977
H -1.4180 3.6171 -0.6148

Structure: c1cncc(NC[C@]23CCC[C@H]2CNCC3)c1